Conformers (calculated, gas phase, atoms numbered as in the SMILES, hydrogens last, ±0.004 eV)

O=C(CNc1cccc2nc[nH]c12)c1ccccc1:

conformer: shape | relative energy (eV)
1: O1-C2-C3-N4 -9°; C2-C3-N4-C5 160°; C3-N4-C5-C6 15°; O1-C2-C14-C15 2° | 0.000
2: O1-C2-C3-N4 -9°; C2-C3-N4-C5 -86°; C3-N4-C5-C6 -82°; O1-C2-C14-C15 3°; hydrogen bond N12-H···O1 2.11 Å | 0.003
3: O1-C2-C3-N4 -6°; C2-C3-N4-C5 102°; C3-N4-C5-C6 102°; O1-C2-C14-C15 5°; hydrogen bond N12-H···O1 1.92 Å | 0.071
4: O1-C2-C3-N4 -1°; C2-C3-N4-C5 96°; C3-N4-C5-C6 95°; O1-C2-C14-C15 176°; hydrogen bond N12-H···O1 1.94 Å | 0.073

C#CC(=O)/C=C/CO:

1: C2-C3-C5-C6 0°; C5-C6-C7-O8 3°; C6-C7-O8-H14 68° | 0.000
2: C2-C3-C5-C6 0°; C5-C6-C7-O8 0°; C6-C7-O8-H14 179° | 0.008
3: C2-C3-C5-C6 0°; C5-C6-C7-O8 -124°; C6-C7-O8-H14 61° | 0.020
4: C2-C3-C5-C6 176°; C5-C6-C7-O8 -4°; C6-C7-O8-H14 -69° | 0.046
5: C2-C3-C5-C6 -1°; C5-C6-C7-O8 -133°; C6-C7-O8-H14 -173° | 0.056

C#CC(=O)/C=C\CO:

1: C2-C3-C5-C6 163°; C5-C6-C7-O8 70°; C6-C7-O8-H14 -72°; hydrogen bond O8-H···O4 1.99 Å | 0.000
2: C2-C3-C5-C6 180°; C5-C6-C7-O8 -180°; C6-C7-O8-H14 179° | 0.025
3: C2-C3-C5-C6 26°; C5-C6-C7-O8 -98°; C6-C7-O8-H14 68° | 0.126
4: C2-C3-C5-C6 14°; C5-C6-C7-O8 159°; C6-C7-O8-H14 -71° | 0.143
5: C2-C3-C5-C6 14°; C5-C6-C7-O8 152°; C6-C7-O8-H14 -70° | 0.143